# Isomers of C11H21N3O, computed (isolated molecules, 298.15 K, ±3 kJ/mol)

isomer	enthalpy above the lowest of these (kJ/mol)
CCOCC(C)(C)[C@@H]1CCN(C#N)CN1	0
C=C(NC(C)=O)N1C[C@@]1(C)[C@H](C)CNC	2
N[C@@H]1CCOCN1/C=C/[C@@H]1CCCCN1	27
NN[C@@H]1O[C@@H]2C[C@@H]3CCCCC[C@H]3N[C@H]12	86